Reaction thermochemistry (calculated, isolated molecules, 298.15 K, machine-learned potential, ±3 kJ/mol):

reaction                                                                                          type                                              ΔH (kJ/mol)
NC(=O)N1CCOCC1 + ClCl (chlorine) ⇌ NC(=O)N1CCOCC1Cl + Cl (hydrogen chloride)                      chlorination of a saturated carbon                -139.5
NC(=O)N1CCOCC1 + O (water) ⇌ N (ammonia) + O=C(O)N1CCOCC1                                         hydrolysis of the C(=O)-N bond                    -7.9
NC(=O)N1CCOCC1 + ClCl (chlorine) ⇌ NC(=O)N1CCOC(Cl)C1 + Cl (hydrogen chloride)                    chlorination of a saturated carbon                -140.8
NC1CN(F)CCO1 + ClCl (chlorine) ⇌ NC1(Cl)CN(F)CCO1 + Cl (hydrogen chloride)                        chlorination of a saturated carbon                -133.3
NC1CN(F)CCO1 + ClCl (chlorine) ⇌ NC1OCCN(F)C1Cl + Cl (hydrogen chloride)                          chlorination of a saturated carbon                -127.1
NC1CN(N)CCO1 + ClCl (chlorine) ⇌ NC1CN(N)C(Cl)CO1 + Cl (hydrogen chloride)                        chlorination of a saturated carbon                -127.9
NC1CN(N)CCO1 + ClCl (chlorine) ⇌ NC1OCCN(N)C1Cl + Cl (hydrogen chloride)                          chlorination of a saturated carbon                -137.4
NC1CN([N+](=O)[O-])CCO1 + ClCl (chlorine) ⇌ NC1CN([N+](=O)[O-])C(Cl)CO1 + Cl (hydrogen chloride)  chlorination of a saturated carbon                -126.6
NC1CN([N+](=O)[O-])CCO1 + ClCl (chlorine) ⇌ NC1OCCN([N+](=O)[O-])C1Cl + Cl (hydrogen chloride)    chlorination of a saturated carbon                -110.9
NCC1CN(Br)CCO1 + ClCl (chlorine) ⇌ NCC1CN(Br)CC(Cl)O1 + Cl (hydrogen chloride)                    chlorination of a saturated carbon                -129.1
NCC1CN(Br)CCO1 + ClCl (chlorine) ⇌ NCC1CN(Br)C(Cl)CO1 + Cl (hydrogen chloride)                    chlorination of a saturated carbon                -130.2
NCC1CN(Br)CCO1 + C (methane) ⇌ CC1CN(Br)CCO1 + CN (methylamine)                                   exchange of groups with methane                   19.5
NCC1CN(C(F)(F)F)CCO1 + ClCl (chlorine) ⇌ NCC1CN(C(F)(F)F)C(Cl)CO1 + Cl (hydrogen chloride)        chlorination of a saturated carbon                -125.8
NCC1CN(C(F)(F)F)CCO1 + C (methane) ⇌ CC1CN(C(F)(F)F)CCO1 + CN (methylamine)                       exchange of groups with methane                   19.2
NCC1CN(C(F)(F)F)CCO1 + ClCl (chlorine) ⇌ NCC1(Cl)CN(C(F)(F)F)CCO1 + Cl (hydrogen chloride)        chlorination of a saturated carbon                -141.3
NCC1CN(C(N)=O)CCO1 + ClCl (chlorine) ⇌ NCC1OCCN(C(N)=O)C1Cl + Cl (hydrogen chloride)              chlorination of a saturated carbon                -139.5
NCC1CN(C(N)=O)CCO1 + ClCl (chlorine) ⇌ NCC1CN(C(N)=O)C(Cl)CO1 + Cl (hydrogen chloride)            chlorination of a saturated carbon                -135.8
NCC1CN(C(N)=O)CCO1 + C (methane) ⇌ CC1CN(C(N)=O)CCO1 + CN (methylamine)                           exchange of groups with methane                   19.9
NCC1CN(C(N)=O)CCO1 + O (water) ⇌ N (ammonia) + NCC1CN(C(=O)O)CCO1                                 hydrolysis of the C(=O)-N bond                    -7.8
NCC1CN(C2CC2)CCO1 + C (methane) ⇌ CC1CN(C2CC2)CCO1 + CN (methylamine)                             exchange of groups with methane                   20.0
NCC1CN(C2CC2)CCO1 + ClCl (chlorine) ⇌ NCC1CN(C2CC2)C(Cl)CO1 + Cl (hydrogen chloride)              chlorination of a saturated carbon                -140.0
NCC1CN(C2CC2)CCO1 + [H][H] (hydrogen) ⇌ CC(C)N1CCOC(CN)C1                                         opening of the three-membered ring with hydrogen  -147.1
NCC1CN(C2CC2)CCO1 + ClCl (chlorine) ⇌ NCC1CN(C2(Cl)CC2)CCO1 + Cl (hydrogen chloride)              chlorination of a saturated carbon                -138.5
NCC1CN(CO)CCO1 ⇌ NCC1CN(C=O)CCO1 + [H][H] (hydrogen)                                              loss of hydrogen from the alcohol                 5.1
NCC1CN(CO)CCO1 + C (methane) ⇌ CC1CN(CO)CCO1 + CN (methylamine)                                   exchange of groups with methane                   16.4
NCC1CN(CO)CCO1 + ClCl (chlorine) ⇌ NC(Cl)C1CN(CO)CCO1 + Cl (hydrogen chloride)                    chlorination of a saturated carbon                -135.2
NCC1CN(CO)CCO1 + ClCl (chlorine) ⇌ NCC1CN(CO)CC(Cl)O1 + Cl (hydrogen chloride)                    chlorination of a saturated carbon                -138.2
NCC1CN(F)CCO1 + ClCl (chlorine) ⇌ NCC1CN(F)CC(Cl)O1 + Cl (hydrogen chloride)                      chlorination of a saturated carbon                -126.7
NCC1CN(F)CCO1 + C (methane) ⇌ CC1CN(F)CCO1 + CN (methylamine)                                     exchange of groups with methane                   18.7
NCC1CN(F)CCO1 + ClCl (chlorine) ⇌ NCC1(Cl)CN(F)CCO1 + Cl (hydrogen chloride)                      chlorination of a saturated carbon                -139.7
NCC1CN(N)CCO1 + C (methane) ⇌ CC1CN(N)CCO1 + CN (methylamine)                                     exchange of groups with methane                   19.9
NCC1CN(N)CCO1 + ClCl (chlorine) ⇌ NCC1OCCN(N)C1Cl + Cl (hydrogen chloride)                        chlorination of a saturated carbon                -143.4
NCC1CN(N)CCO1 + ClCl (chlorine) ⇌ NCC1CN(N)CC(Cl)O1 + Cl (hydrogen chloride)                      chlorination of a saturated carbon                -128.6
NCC1CN(S)CCO1 + ClCl (chlorine) ⇌ NCC1OCCN(S)C1Cl + Cl (hydrogen chloride)                        chlorination of a saturated carbon                -138.4
NCC1CN(S)CCO1 + ClCl (chlorine) ⇌ NCC1CN(S)C(Cl)CO1 + Cl (hydrogen chloride)                      chlorination of a saturated carbon                -140.1
NCC1CN(S)CCO1 + C (methane) ⇌ CC1CN(S)CCO1 + CN (methylamine)                                     exchange of groups with methane                   19.4